# Reaction energies, computed (gas phase, 298.15 K, ±3 kJ/mol)

| reaction | type | ΔH (kJ/mol) | ΔG (kJ/mol) |
| --- | --- | --- | --- |
| O=C(O)N(CO)c1ccccc1 + nitric acid, O[N+](=O)[O-] = O=C(O)N(CO)c1cccc([N+](=O)[O-])c1 + water, O | nitration of the aromatic ring with nitric acid | -125 | -118 |
| O=C(O)N(CO)c1ccccc1 + methanol, CO = COC(=O)N(CO)c1ccccc1 + water, O | esterification with methanol | -19 | -14 |
| O=C(O)N(CO)c1ccccc1 + chlorine, ClCl = O=C(O)N(c1ccccc1)C(O)Cl + hydrogen chloride, Cl | chlorination of a saturated carbon | -131 | -127 |
| O=C(O)N(CO)c1ccccc1 + chlorine, ClCl = O=C(O)N(CO)c1cccc(Cl)c1 + hydrogen chloride, Cl | chlorination of the aromatic ring | -122 | -119 |
| O=C(O)N(CO)c1ccccc1 + nitric acid, O[N+](=O)[O-] = O=C(O)N(CO)c1ccc([N+](=O)[O-])cc1 + water, O | nitration of the aromatic ring with nitric acid | -126 | -120 |
| O=C(O)N(CO)c1ccccc1 + methylamine, CN = CNC(=O)N(CO)c1ccccc1 + water, O | condensation of the acid with methylamine | -29 | -26 |
| O=C(O)N(CO)c1ccccc1 = O=CN(C(=O)O)c1ccccc1 + hydrogen, [H][H] | loss of hydrogen from the alcohol | 42 | 7 |
| O=C(O)N(CO)c1ccccc1 + chlorine, ClCl = O=C(O)N(CO)c1ccccc1Cl + hydrogen chloride, Cl | chlorination of the aromatic ring | -117 | -115 |